**Conformers of NCC(=O)[C@H]1C[C@@H](C#Cn2ccnn2)C[C@H]1COC1NCCN1 (calculated, isolated molecules, atoms numbered as in the SMILES, hydrogens last, machine-learned potential, ±0.1 kcal/mol)**

conformer: shape, ΔE (kcal/mol)
- 1: H24-N1-C2-C3 -70°; N1-C2-C3-O4 -10°; C2-C3-C5-C6 134°; C15-C16-C17-O18 -175°; C16-C17-O18-C19 -156°, 0.00
- 2: H24-N1-C2-C3 -139°; N1-C2-C3-O4 25°; C2-C3-C5-C6 -5°; C15-C16-C17-O18 63°; C16-C17-O18-C19 170°; hydrogen bond N1-H···O4 2.17 Å, 1.35
- 3: H24-N1-C2-C3 62°; N1-C2-C3-O4 6°; C2-C3-C5-C6 5°; C15-C16-C17-O18 70°; C16-C17-O18-C19 -178°, 2.33
- 4: H24-N1-C2-C3 -79°; N1-C2-C3-O4 148°; C2-C3-C5-C6 -170°; C15-C16-C17-O18 88°; C16-C17-O18-C19 175°, 3.16
- 5: H24-N1-C2-C3 151°; N1-C2-C3-O4 -20°; C2-C3-C5-C6 164°; C15-C16-C17-O18 -53°; C16-C17-O18-C19 162°, 4.36